# Conformers (calculated, gas phase, atoms numbered as in the SMILES, hydrogens last, machine-learned potential, ±0.4 kJ/mol)

## [N-]=[N+]=CC(=O)Cc1ccc(Cl)cc1

conformer	shape	energy above the lowest (kJ/mol)
1	N2-C3-C4-O5 179°; C3-C4-C6-C7 79°; C4-C6-C7-C8 -120°	0.00
2	N2-C3-C4-O5 180°; C3-C4-C6-C7 -179°; C4-C6-C7-C8 -85°	6.89

## CN[C@@]1(N)C[C@@H](B(O)O)[C@@H](Br)C[C@]1(SC)C(C)(C)O[C@H](C)B(O)O

conformer	shape	energy above the lowest (kJ/mol)
1	C1-N2-C3-N4 -66°; N2-C3-N4-H29 -48°; C5-C6-B7-O8 -144°; C6-B7-O8-H34 -9°; C6-B7-O9-H35 0°; hydrogen bond N2-H···O19 1.96 Å	0.00
2	C1-N2-C3-N4 -59°; N2-C3-N4-H29 176°; C5-C6-B7-O8 92°; C6-B7-O8-H34 179°; C6-B7-O9-H35 -4°; N2 on C3 axial; N4 on C3 equatorial; B7 on C6 axial; Br11 on C10 equatorial; S14 on C13 equatorial; C16 on C13 axial; hydrogen bond N2-H···O8 2.17 Å; hydrogen bond N4-H···O23 2.25 Å	16.49
3	C1-N2-C3-N4 -46°; N2-C3-N4-H29 -173°; C5-C6-B7-O8 1°; C6-B7-O8-H34 5°; C6-B7-O9-H35 -178°; N2 on C3 equatorial; N4 on C3 axial; B7 on C6 equatorial; Br11 on C10 axial; S14 on C13 axial; C16 on C13 equatorial; hydrogen bond N4-H···O24 2.20 Å	25.61
4	C1-N2-C3-N4 -44°; N2-C3-N4-H29 179°; C5-C6-B7-O8 55°; C6-B7-O8-H34 177°; C6-B7-O9-H35 180°; hydrogen bond O24-H···O19 2.10 Å	44.09

## CN[C@@]1(N)C[C@@H](B(O)O)[C@H](Br)C[C@@]1(SC)C(C)(C)O[C@@H](C)B(O)O

conformer	shape	energy above the lowest (kJ/mol)
1	C1-N2-C3-N4 -53°; N2-C3-N4-H29 -75°; C5-C6-B7-O8 126°; C6-B7-O8-H34 177°; C6-B7-O9-H35 -179°; hydrogen bond N2-H···O19 2.08 Å; hydrogen bond N4-H···O19 2.28 Å; hydrogen bond O24-H···O19 2.30 Å	0.00
2	C1-N2-C3-N4 -49°; N2-C3-N4-H29 67°; C5-C6-B7-O8 63°; C6-B7-O8-H34 179°; C6-B7-O9-H35 -6°; N2 on C3 equatorial; N4 on C3 axial; B7 on C6 equatorial; Br11 on C10 equatorial; S14 on C13 equatorial; C16 on C13 axial	4.27
3	C1-N2-C3-N4 -50°; N2-C3-N4-H29 -60°; C5-C6-B7-O8 80°; C6-B7-O8-H34 179°; C6-B7-O9-H35 178°; N2 on C3 equatorial; N4 on C3 axial; B7 on C6 equatorial; Br11 on C10 equatorial; S14 on C13 equatorial; C16 on C13 axial; hydrogen bond N2-H···O23 2.26 Å	4.68
4	C1-N2-C3-N4 31°; N2-C3-N4-H29 -66°; C5-C6-B7-O8 -8°; C6-B7-O8-H34 -179°; C6-B7-O9-H35 0°; hydrogen bond N2-H···O8 2.23 Å; hydrogen bond N4-H···O19 2.14 Å	21.98
5	C1-N2-C3-N4 -63°; N2-C3-N4-H29 151°; C5-C6-B7-O8 119°; C6-B7-O8-H34 180°; C6-B7-O9-H35 -178°; N2 on C3 axial; N4 on C3 equatorial; B7 on C6 axial; Br11 on C10 axial; S14 on C13 axial; C16 on C13 equatorial; hydrogen bond N2-H···O19 2.12 Å	26.54

## CN[C@@]1(N)C[C@H](B(O)O)[C@@H](Br)C[C@@]1(SC)C(C)(C)O[C@@H](C)B(O)O

conformer	shape	energy above the lowest (kJ/mol)
1	C1-N2-C3-N4 -63°; N2-C3-N4-H29 -80°; C5-C6-B7-O8 38°; C6-B7-O8-H34 178°; C6-B7-O9-H35 -6°; N2 on C3 axial; N4 on C3 equatorial; B7 on C6 equatorial; Br11 on C10 equatorial; S14 on C13 axial; C16 on C13 equatorial; hydrogen bond N2-H···O19 2.29 Å; hydrogen bond N4-H···O19 2.06 Å	0.00
2	C1-N2-C3-N4 9°; N2-C3-N4-H29 74°; C5-C6-B7-O8 37°; C6-B7-O8-H34 178°; C6-B7-O9-H35 -6°; N2 on C3 axial; N4 on C3 equatorial; B7 on C6 equatorial; Br11 on C10 equatorial; S14 on C13 axial; C16 on C13 equatorial; hydrogen bond O23-H···O19 2.11 Å	22.72

## CC(C)(C)[C@@H]1C[C@@]2(Oc3ccccc3F)CCCC[C@H]2S1

conformer	shape	energy above the lowest (kJ/mol)
1	C1-C2-C5-C6 -60°; C6-C7-O8-C9 53°; C7-O8-C9-C10 87°; C6 on C7 equatorial; O8 on C7 axial; S21 on C20 axial	0.00
2	C1-C2-C5-C6 -59°; C6-C7-O8-C9 86°; C7-O8-C9-C10 -57°; C6 on C7 equatorial; O8 on C7 axial; S21 on C20 axial	2.14
3	C1-C2-C5-C6 -61°; C6-C7-O8-C9 49°; C7-O8-C9-C10 -92°; C6 on C7 equatorial; O8 on C7 axial; S21 on C20 axial	2.68
4	C1-C2-C5-C6 -61°; C6-C7-O8-C9 103°; C7-O8-C9-C10 124°; C6 on C7 equatorial; O8 on C7 axial; S21 on C20 axial	4.74

## CC(C)(C)[C@@H]1C[C@]2(Oc3ccccc3F)CCCC[C@@H]2S1

conformer	shape	energy above the lowest (kJ/mol)
1	C1-C2-C5-C6 60°; C6-C7-O8-C9 -76°; C7-O8-C9-C10 84°; C6 on C7 axial; O8 on C7 equatorial; S21 on C20 equatorial	0.00
2	C1-C2-C5-C6 -179°; C6-C7-O8-C9 -39°; C7-O8-C9-C10 -44°; C6 on C7 axial; O8 on C7 equatorial; S21 on C20 equatorial	4.59
3	C1-C2-C5-C6 -62°; C6-C7-O8-C9 49°; C7-O8-C9-C10 90°; C6 on C7 equatorial; O8 on C7 axial; S21 on C20 axial	5.96
4	C1-C2-C5-C6 179°; C6-C7-O8-C9 -98°; C7-O8-C9-C10 -127°; C6 on C7 equatorial; O8 on C7 axial; S21 on C20 axial	7.59
5	C1-C2-C5-C6 -60°; C6-C7-O8-C9 -97°; C7-O8-C9-C10 -129°; C6 on C7 equatorial; O8 on C7 axial; S21 on C20 axial	7.70